# Electron affinities of radicals, computed (gas phase, 298.15 K, ±0.5 kcal/mol)

{"radical": "[NH]c1ccncc1", "anion": "[NH-]c1ccncc1", "electron_affinity_kcal_per_mol": 51.9}
{"radical": "CN(C)CS[CH]C(=O)O", "anion": "CN(C)CS[CH-]C(=O)O", "electron_affinity_kcal_per_mol": 46.7}
{"radical": "CN(C)CSCC([O])=O", "anion": "CN(C)CSCC(=O)[O-]", "electron_affinity_kcal_per_mol": 81.9}